**Bond strengths (calculated, isolated molecules, 298.15 K, some bonds left out, from a machine-learned potential, ±0.5 kcal/mol)**

CCCOC(=O)C(N)SC:

bond,radicals formed,bond dissociation enthalpy (kcal/mol)
C-S,CCCOC(=O)[CH]N + C[S],55.5
C-N,CCCOC(=O)[CH]SC + amino radical ([NH2]),74.8
C-S,CCCOC(=O)C(N)[S] + methyl radical ([CH3]),75.7
C-H,CCCOC(=O)[C](N)SC + hydrogen atom ([H]),81.3
C-C,CCCO[C]=O + CS[CH]N,83.7
C-C,ethyl radical ([CH2]C) + [CH2]OC(=O)C(N)SC,90.2
C-C,methyl radical ([CH3]) + [CH2]COC(=O)C(N)SC,91.2
C-H,[CH2]SC(N)C(=O)OCCC + hydrogen atom ([H]),94.9
C-H,CC[CH]OC(=O)C(N)SC + hydrogen atom ([H]),98.9
C-H,C[CH]COC(=O)C(N)SC + hydrogen atom ([H]),100.3
C-O,CCC[O] + CSC(N)[C]=O,101.4
N-H,CCCOC(=O)C([NH])SC + hydrogen atom ([H]),101.9
C-H,[CH2]CCOC(=O)C(N)SC + hydrogen atom ([H]),102.3

CCOC(=O)C(N)Br:

bond,radicals formed,bond dissociation enthalpy (kcal/mol)
C-Br,CCOC(=O)[CH]N + bromine atom ([Br]),54.1
C-N,CCOC(=O)[CH]Br + amino radical ([NH2]),85.9
C-H,CCOC(=O)[C](N)Br + hydrogen atom ([H]),88.2
C-C,CCO[C]=O + N[CH]Br,88.8
C-C,methyl radical ([CH3]) + [CH2]OC(=O)C(N)Br,91.2
C-O,ethyl radical ([CH2]C) + NC(Br)C([O])=O,93.4
C-H,C[CH]OC(=O)C(N)Br + hydrogen atom ([H]),98.4
C-O,CC[O] + NC(Br)[C]=O,102.3
C-H,[CH2]COC(=O)C(N)Br + hydrogen atom ([H]),103.1
N-H,CCOC(=O)C([NH])Br + hydrogen atom ([H]),104.6

CCOC(=O)C(N)C#N:

bond,radicals formed,bond dissociation enthalpy (kcal/mol)
C-C,CCO[C]=O + N#C[CH]N,73.1
C-H,CCOC(=O)[C](N)C#N + hydrogen atom ([H]),73.8
C-N,CCOC(=O)[CH]C#N + amino radical ([NH2]),75.5
C-C,methyl radical ([CH3]) + [CH2]OC(=O)C(N)C#N,91.6
C-C,CCOC(=O)[CH]N + [C]#N,96.0
C-H,C[CH]OC(=O)C(N)C#N + hydrogen atom ([H]),98.6
C-O,CC[O] + N#CC(N)[C]=O,101.7
C-H,[CH2]COC(=O)C(N)C#N + hydrogen atom ([H]),103.0
N-H,CCOC(=O)C([NH])C#N + hydrogen atom ([H]),103.1